Enthalpies of isomers, computed (gas phase, 298.15 K):

C11H20O3 (±0.6 kcal/mol)

isomer: relative enthalpy (kcal/mol)
- C=C[C@@H](OC(=O)CCOC)C(C)(C)C: 35.0
- C[C@@H](CCCO)OC(=O)CC1CCC1: 31.9
- C=C[C@@H](OC(=O)CCCO)C(C)(C)C: 24.5
- C=C[C@@H](CCO)OC(=O)CC(C)(C)C: 22.8
- CC(=O)C[C@@H](O)CC(=O)CC(C)(C)C: 14.0
- CC(=O)CC[C@@H](C)OC(=O)CC(C)C: 3.7
- CC(=O)CC[C@@H](OC(C)=O)C(C)(C)C: 2.2
- CC(C)CC(=O)OC(=O)CC(C)(C)C: 0.0

C12H12F4N2 (±0.3 kcal/mol)

- C#C[C@@]12N[C@H](F)C[C@@]1(C#N)CCC[C@@H]2C(F)(F)F: 10.9
- C#C[C@@]12N[C@@H](F)C[C@@]1(C#N)CCC[C@H]2C(F)(F)F: 3.9
- C#C[C@@]12N[C@@H](F)C[C@]1(C#N)CCC[C@H]2C(F)(F)F: 2.6
- C#C[C@@]12N[C@@H](F)C[C@]1(C#N)CCC[C@@H]2C(F)(F)F: 0.0

C9H11N7O3S (±0.3 kcal/mol)

- NNc1cc(O)cc(/C=C/c2nnn[nH]2)c1S(N)(=O)=O: 2.2
- NNc1cc(O)cc(/C=C\c2nnn[nH]2)c1S(N)(=O)=O: 0.0

C12H10N6O5 (±0.3 kcal/mol)

- C#C[C@@H](Oc1nc(/C=N\O)no1)c1cncc(CN)c1[N+](=O)[O-]: 0.3
- C#C[C@@H](Oc1nc(/C=N/O)no1)c1cncc(CN)c1[N+](=O)[O-]: 0.0

C7H12O (±0.18 kcal/mol)

- C[C@@H]1CC[C@@H](C=O)C1: 0.0
- C[C@@H]1CC[C@H](C=O)C1: 0.0

C10H19Cl (±0.5 kcal/mol)

- CC(C)(C)CC[C@@H](Cl)C1CC1: 23.2
- CC(C)CC[C@@H](Cl)C1CCC1: 22.3
- CC(C)[C@@H]1CCCC[C@H](Cl)C1: 5.9
- CC(C)(C)[C@@H]1CC[C@@H](CCl)C1: 4.2
- CC(C)[C@H]1CC[C@H](CCl)CC1: 0.7
- CC(C)(C)[C@@H]1CCCC[C@@H]1Cl: 0.0

C3H5FS (±0.15 kcal/mol)

- FC/C=C\S: 0.4
- FC/C=C/S: 0.0

C15H23OP (±0.7 kcal/mol)

- C=C[C@@H]1CCO[C@@H]1C#CC[P@](C)C1CCCC1: 51.0
- CP(C)[C@@]12CCCCC[C@H]1Cc1ccoc1C2: 0.0